# Conformers, calculated (isolated molecules, atoms numbered as in the SMILES, hydrogens last, machine-learned potential, ±0.1 kcal/mol)

## CC(=O)CCOc1nc(Cl)no1

conformer: shape | ΔE (kcal/mol)
1: C1-C2-C4-C5 174°; C2-C4-C5-O6 175°; C4-C5-O6-C7 78°; C5-O6-C7-N8 0° | 0.00
2: C1-C2-C4-C5 179°; C2-C4-C5-O6 176°; C4-C5-O6-C7 78°; C5-O6-C7-N8 -1° | 0.02
3: C1-C2-C4-C5 162°; C2-C4-C5-O6 -71°; C4-C5-O6-C7 176°; C5-O6-C7-N8 3° | 0.25
4: C1-C2-C4-C5 180°; C2-C4-C5-O6 -180°; C4-C5-O6-C7 -180°; C5-O6-C7-N8 0° | 0.54

## COC(=O)CCC(=O)B(O)O

1: C1-O2-C3-O4 0°; O2-C3-C5-C6 -177°; C3-C5-C6-C7 77°; C5-C6-C7-O8 76°; C6-C7-B9-O10 21°; hydrogen bond O10-H···O4 1.89 Å | 0.00
2: C1-O2-C3-O4 -3°; O2-C3-C5-C6 -73°; C3-C5-C6-C7 59°; C5-C6-C7-O8 -127°; C6-C7-B9-O10 7°; hydrogen bond O11-H···O8 2.24 Å | 1.04
3: C1-O2-C3-O4 -1°; O2-C3-C5-C6 27°; C3-C5-C6-C7 -70°; C5-C6-C7-O8 -55°; C6-C7-B9-O10 6°; hydrogen bond O11-H···O8 2.27 Å | 1.13
4: C1-O2-C3-O4 0°; O2-C3-C5-C6 135°; C3-C5-C6-C7 47°; C5-C6-C7-O8 -148°; C6-C7-B9-O10 25° | 8.16

## CO[C@@H]1C(=O)NC(=O)[C@H]1C1CCC1

1: C1-O2-C3-C4 -80°; C7-C9-C10-C11 62° | 0.00
2: C1-O2-C3-C4 -80°; C7-C9-C10-C11 -178° | 0.13
3: C1-O2-C3-C4 -79°; C7-C9-C10-C11 -61° | 0.22
4: C1-O2-C3-C4 -78°; C7-C9-C10-C11 -58° | 1.34
5: C1-O2-C3-C4 -165°; C7-C9-C10-C11 67° | 2.20

## OCN1CCCCCSC1

1: H11-O1-C2-N3 49°; O1-C2-N3-C4 53° | 0.00
2: H11-O1-C2-N3 -52°; O1-C2-N3-C4 -71° | 0.42
3: H11-O1-C2-N3 72°; O1-C2-N3-C4 -75° | 1.19
4: H11-O1-C2-N3 54°; O1-C2-N3-C4 70° | 1.34
5: H11-O1-C2-N3 -53°; O1-C2-N3-C4 159° | 2.11

## O=C(O)n1nnc(NO)n1

1: O1-C2-O3-H11 -180°; O1-C2-N4-N5 2°; N6-C7-N8-O9 150°; C7-N8-O9-H13 117°; hydrogen bond O3-H···N10 2.02 Å | 0.00
2: O1-C2-O3-H11 180°; O1-C2-N4-N5 -179°; N6-C7-N8-O9 148°; C7-N8-O9-H13 111°; hydrogen bond O3-H···N5 2.03 Å | 0.31
3: O1-C2-O3-H11 180°; O1-C2-N4-N5 179°; N6-C7-N8-O9 49°; C7-N8-O9-H13 -112°; hydrogen bond O3-H···N5 2.03 Å | 0.51
4: O1-C2-O3-H11 -180°; O1-C2-N4-N5 -1°; N6-C7-N8-O9 48°; C7-N8-O9-H13 -111°; hydrogen bond O3-H···N10 2.03 Å | 1.11
5: O1-C2-O3-H11 0°; O1-C2-N4-N5 -178°; N6-C7-N8-O9 -50°; C7-N8-O9-H13 111° | 1.76

## CO[C@@]12CCCC[C@@H]1c1onc(C(=O)O)c1N2

1: C1-O2-C3-C4 179°; N11-C12-C13-O14 -177°; C12-C13-O15-H30 0°; O2 on C3 axial; N17 on C3 equatorial; C9 on C8 axial; hydrogen bond O15-H···N11 2.14 Å | 0.00
2: C1-O2-C3-C4 179°; N11-C12-C13-O14 175°; C12-C13-O15-H30 1°; hydrogen bond O15-H···N11 2.14 Å | 1.41
3: C1-O2-C3-C4 176°; N11-C12-C13-O14 171°; C12-C13-O15-H30 179°; O2 on C3 equatorial; N17 on C3 axial; C9 on C8 equatorial | 1.54
4: C1-O2-C3-C4 68°; N11-C12-C13-O14 -176°; C12-C13-O15-H30 0°; O2 on C3 axial; N17 on C3 equatorial; C9 on C8 axial; hydrogen bond O15-H···N11 2.14 Å | 1.62
5: C1-O2-C3-C4 -179°; N11-C12-C13-O14 175°; C12-C13-O15-H30 0°; hydrogen bond O15-H···N11 2.14 Å | 2.10